Bond lengths and angles (calculated, gas phase, atoms numbered as in the SMILES, hydrogens last)

O=S(=O)(Nc1ccc2ccccc2c1)[C@]12CNCC[C@H]1CNN2:

bond: length (Å)
O1=S2: 1.424
S2=O3: 1.430
S2-N4: 1.636
N4-C5: 1.414
C5:C6: 1.417
C6:C7: 1.370
C7:C8: 1.415
C8:C9: 1.416
C9:C10: 1.371
C10:C11: 1.413
C11:C12: 1.371
C12:C13: 1.418
C13:C14: 1.413
S2-C15: 1.813
C15-C16: 1.524
C16-N17: 1.459
N17-C18: 1.462
C18-C19: 1.520
C19-C20: 1.531
C20-C21: 1.540
C21-N22: 1.478
N22-N23: 1.436
C14:C5: 1.376
C20-C15: 1.542
C13:C8: 1.417
N23-C15: 1.469
N4-H24: 1.014
C6-H25: 1.077
C7-H26: 1.082
C9-H27: 1.082
C10-H28: 1.081
C11-H29: 1.081
C12-H30: 1.082
C14-H31: 1.084
C16-H32: 1.100
C16-H33: 1.086
N17-H34: 1.011
C18-H35: 1.089
C18-H36: 1.100
C19-H37: 1.092
C19-H38: 1.088
C20-H39: 1.092
C21-H40: 1.092
C21-H41: 1.089
N22-H42: 1.010
N23-H43: 1.015

angle: value (degrees)
O1-S2-O3: 121.2
O1-S2-N4: 105.2
O1-S2-C15: 107.0
O3-S2-N4: 108.3
O3-S2-C15: 106.7
N4-S2-C15: 107.7
S2-N4-C5: 129.5
N4-C5-C6: 122.5
N4-C5-C14: 117.5
C6-C5-C14: 120.0
C5-C6-C7: 119.5
C6-C7-C8: 121.9
C7-C8-C9: 122.3
C7-C8-C13: 118.4

O=S(=O)(Nc1ccc2ccccc2c1)[C@]12CNCC[C@@H]1CNN2:

bond: length (Å)
O1=S2: 1.429
S2=O3: 1.430
S2-N4: 1.646
N4-C5: 1.422
C5:C6: 1.416
C6:C7: 1.369
C7:C8: 1.417
C8:C9: 1.416
C9:C10: 1.371
C10:C11: 1.413
C11:C12: 1.371
C12:C13: 1.418
C13:C14: 1.416
S2-C15: 1.830
C15-C16: 1.537
C16-N17: 1.455
N17-C18: 1.461
C18-C19: 1.539
C19-C20: 1.514
C20-C21: 1.517
C21-N22: 1.491
N22-N23: 1.459
C14:C5: 1.372
C20-C15: 1.530
C13:C8: 1.419
N23-C15: 1.458
N4-H24: 1.012
C6-H25: 1.083
C7-H26: 1.082
C9-H27: 1.082
C10-H28: 1.081
C11-H29: 1.081
C12-H30: 1.082
C14-H31: 1.080
C16-H32: 1.088
C16-H33: 1.096
N17-H34: 1.011
C18-H35: 1.089
C18-H36: 1.094
C19-H37: 1.091
C19-H38: 1.091
C20-H39: 1.099
C21-H40: 1.089
C21-H41: 1.088
N22-H42: 1.010
N23-H43: 1.014

angle: value (degrees)
O1-S2-O3: 120.4
O1-S2-N4: 104.9
O1-S2-C15: 107.6
O3-S2-N4: 107.6
O3-S2-C15: 110.3
N4-S2-C15: 104.9
S2-N4-C5: 123.0
N4-C5-C6: 118.0
N4-C5-C14: 121.5
C6-C5-C14: 120.5
C5-C6-C7: 120.2
C6-C7-C8: 120.8
C7-C8-C9: 122.0
C7-C8-C13: 118.7